Computed vibrations (isolated molecules, harmonic)

**CNc1cc([Si](C)(C)C)cnn1, C8H15N3Si**

Harmonic vibrations (cm^-1): 20, 68, 94, 116, 151, 156, 167, 175, 177, 191, 194, 220, 221, 253, 283, 362, 390, 435, 484, 594, 632, 641, 677, 704, 707, 716, 761, 768, 778, 856, 864, 867, 891, 904, 926, 1019, 1088, 1126, 1156, 1160, 1172, 1253, 1288, 1291, 1298, 1316, 1401, 1425, 1457, 1459, 1461, 1467, 1470, 1471, 1478, 1488, 1516, 1544, 1573, 1637, 3029, 3029, 3029, 3035, 3111, 3112, 3113, 3114, 3115, 3116, 3117, 3152, 3156, 3166, 3643
Zero-point energy: 139.4 kcal/mol
Entropy at 298.15 K (vibrations below 60 cm^-1 counted as 60): 505.3 J/(mol K)
Rotational constants (GHz): 1.628, 0.435, 0.386

**O=C(Nc1ncnc2c1SCO2)c1[nH]ccc1CCO, C12H12N4O3S**

Harmonic vibrations (cm^-1): 29, 37, 56, 80, 103, 128, 134, 158, 165, 166, 187, 216, 257, 275, 284, 300, 320, 358, 468, 482, 492, 535, 540, 557, 582, 616, 622, 654, 666, 683, 712, 750, 762, 783, 788, 805, 855, 866, 884, 895, 919, 961, 969, 978, 1036, 1049, 1056, 1077, 1100, 1103, 1109, 1153, 1182, 1231, 1236, 1251, 1257, 1283, 1298, 1314, 1316, 1345, 1352, 1383, 1444, 1447, 1450, 1469, 1486, 1489, 1515, 1516, 1527, 1560, 1600, 1619, 1637, 1707, 3022, 3048, 3048, 3071, 3099, 3155, 3197, 3241, 3273, 3417, 3651, 3869
Zero-point energy: 152.6 kcal/mol
Entropy at 298.15 K (vibrations below 60 cm^-1 counted as 60): 559.2 J/(mol K)
Rotational constants (GHz): 0.605, 0.201, 0.161

**C=C[C@@H](OC(C)=O)C1CCC1, C9H14O2**

Harmonic vibrations (cm^-1): 46, 49, 60, 77, 98, 109, 155, 196, 301, 314, 324, 428, 449, 491, 607, 628, 641, 714, 786, 816, 909, 917, 938, 944, 956, 967, 994, 1003, 1014, 1055, 1065, 1072, 1107, 1173, 1207, 1209, 1246, 1259, 1262, 1271, 1278, 1292, 1307, 1322, 1358, 1402, 1413, 1468, 1481, 1483, 1488, 1490, 1518, 1695, 1798, 3054, 3057, 3061, 3065, 3070, 3082, 3119, 3125, 3136, 3140, 3145, 3156, 3180, 3242
Zero-point energy: 134.8 kcal/mol
Entropy at 298.15 K (vibrations below 60 cm^-1 counted as 60): 462.7 J/(mol K)
Rotational constants (GHz): 1.616, 0.734, 0.565

**CO[C@@H]1C[C@@H](B(O)O)[C@H](Cl)CN1[C@H](OC(C)C)c1nncs1, C12H21BClN3O4S**

Harmonic vibrations (cm^-1): 24, 30, 36, 38, 49, 67, 71, 73, 93, 105, 120, 155, 169, 180, 194, 206, 207, 228, 250, 257, 269, 302, 324, 346, 373, 400, 403, 424, 436, 441, 447, 500, 529, 541, 550, 564, 619, 631, 646, 673, 729, 772, 776, 819, 833, 838, 866, 879, 913, 922, 934, 944, 951, 957, 971, 1003, 1025, 1036, 1047, 1075, 1083, 1098, 1128, 1148, 1152, 1167, 1174, 1185, 1190, 1195, 1212, 1217, 1237, 1239, 1254, 1267, 1293, 1328, 1343, 1364, 1372, 1375, 1376, 1380, 1398, 1403, 1407, 1416, 1425, 1430, 1442, 1448, 1481, 1484, 1488, 1491, 1501, 1503, 1505, 1508, 1515, 1521, 2983, 3009, 3033, 3034, 3036, 3038, 3042, 3049, 3065, 3089, 3096, 3098, 3106, 3112, 3118, 3125, 3139, 3143, 3241, 3866, 3872
Zero-point energy: 218.3 kcal/mol
Entropy at 298.15 K (vibrations below 60 cm^-1 counted as 60): 680.0 J/(mol K)
Rotational constants (GHz): 0.353, 0.155, 0.133

**Cc1nc(N(C)C)[nH]c1C(Br)Br, C7H11Br2N3**

Harmonic vibrations (cm^-1): 21, 46, 61, 90, 116, 134, 148, 177, 188, 221, 226, 235, 268, 359, 372, 401, 433, 524, 590, 610, 650, 679, 699, 745, 820, 953, 1003, 1062, 1063, 1087, 1129, 1132, 1146, 1175, 1210, 1274, 1285, 1316, 1342, 1418, 1434, 1448, 1477, 1480, 1484, 1498, 1501, 1510, 1512, 1523, 1638, 1644, 2989, 3004, 3046, 3084, 3107, 3116, 3130, 3137, 3170, 3186, 3677
Zero-point energy: 113.2 kcal/mol
Entropy at 298.15 K (vibrations below 60 cm^-1 counted as 60): 508.9 J/(mol K)
Rotational constants (GHz): 0.674, 0.284, 0.273

**C=CCC(=O)OC=C, C6H8O2**

Harmonic vibrations (cm^-1): 32, 74, 77, 142, 154, 274, 369, 420, 469, 553, 606, 718, 754, 888, 895, 928, 943, 958, 988, 1012, 1022, 1140, 1172, 1199, 1249, 1318, 1324, 1369, 1429, 1452, 1472, 1700, 1701, 1815, 3037, 3104, 3147, 3176, 3183, 3238, 3242, 3278
Zero-point energy: 80.1 kcal/mol
Entropy at 298.15 K (vibrations below 60 cm^-1 counted as 60): 390.8 J/(mol K)
Rotational constants (GHz): 7.256, 0.912, 0.840